Isomers, computed (gas phase, 298.15 K, from a machine-learned potential, ±0.012 eV)

C8H14Br2:

{"isomer": "CC[C@@H]1CC[C@H](Br)[C@@H](Br)C1", "enthalpy_above_the_lowest_of_these_ev": 0.000}
{"isomer": "CC[C@@H]1CC[C@@H](Br)[C@H](Br)C1", "enthalpy_above_the_lowest_of_these_ev": 0.058}
{"isomer": "CC[C@@H]1CC[C@H](Br)[C@H](Br)C1", "enthalpy_above_the_lowest_of_these_ev": 0.071}
{"isomer": "CC[C@@H]1CC[C@@H](Br)[C@@H](Br)C1", "enthalpy_above_the_lowest_of_these_ev": 0.077}

C8H12BN5O6:

{"isomer": "CO/C(=N/O)c1nc(C(N)=O)nnc1CCOB(O)O", "enthalpy_above_the_lowest_of_these_ev": 0.000}
{"isomer": "CO/C(=N\\O)c1nc(C(N)=O)nnc1CCOB(O)O", "enthalpy_above_the_lowest_of_these_ev": 0.067}

C15H19N5O3:

{"isomer": "C[C@@]12CCC[C@]1(Cn1ccnc1)N[C@H](C(=O)O)Nc1ncoc12", "enthalpy_above_the_lowest_of_these_ev": 0.000}
{"isomer": "C[C@@]12CCC[C@]1(Cn1ccnc1)N[C@@H](C(=O)O)Nc1ncoc12", "enthalpy_above_the_lowest_of_these_ev": 0.010}
{"isomer": "C[C@@]12CCC[C@@]1(Cn1ccnc1)N[C@@H](C(=O)O)Nc1ncoc12", "enthalpy_above_the_lowest_of_these_ev": 0.076}
{"isomer": "C[C@@]12CCC[C@@]1(Cn1ccnc1)N[C@H](C(=O)O)Nc1ncoc12", "enthalpy_above_the_lowest_of_these_ev": 0.111}

C13H19FO:

{"isomer": "C=C[C@@H]1CC[C@@]2(F)CCC[C@@H](C(C)=O)[C@H]12", "enthalpy_above_the_lowest_of_these_ev": 0.000}
{"isomer": "C=C[C@@H]1CC[C@@]2(F)CCC[C@@H](C(C)=O)[C@@H]12", "enthalpy_above_the_lowest_of_these_ev": 0.059}
{"isomer": "C=C[C@@H]1CC[C@@]2(F)CCC[C@H](C(C)=O)[C@@H]12", "enthalpy_above_the_lowest_of_these_ev": 0.078}
{"isomer": "C=C[C@@H]1CC[C@@]2(F)CCC[C@H](C(C)=O)[C@H]12", "enthalpy_above_the_lowest_of_these_ev": 0.380}

C8H19BN2O5S:

{"isomer": "C[C@@H](N(O)CO)[C@@]1(CO)CSCN[C@@H]1B(O)O", "enthalpy_above_the_lowest_of_these_ev": 0.000}
{"isomer": "C[C@@H](N(O)CO)[C@]1(CO)CSCN[C@@H]1B(O)O", "enthalpy_above_the_lowest_of_these_ev": 0.318}
{"isomer": "C[C@@H](N(O)CO)[C@]1(CO)CSCN[C@H]1B(O)O", "enthalpy_above_the_lowest_of_these_ev": 0.386}
{"isomer": "C[C@@H](N(O)CO)[C@@]1(CO)CSCN[C@H]1B(O)O", "enthalpy_above_the_lowest_of_these_ev": 0.581}

C15H18FN3O3:

{"isomer": "CC(=O)[C@@]12C[C@@H](F)c3ncncc3[C@@H]1CCC[C@@]2(N)C(=O)O", "enthalpy_above_the_lowest_of_these_ev": 0.000}
{"isomer": "CC(=O)[C@@]12C[C@H](F)c3ncncc3[C@@H]1CCC[C@@]2(N)C(=O)O", "enthalpy_above_the_lowest_of_these_ev": 0.027}
{"isomer": "CC(=O)[C@@]12C[C@H](F)c3ncncc3[C@@H]1CCC[C@]2(N)C(=O)O", "enthalpy_above_the_lowest_of_these_ev": 0.152}
{"isomer": "CC(=O)[C@@]12C[C@@H](F)c3ncncc3[C@H]1CCC[C@@]2(N)C(=O)O", "enthalpy_above_the_lowest_of_these_ev": 0.312}

C18H25NO4S:

{"isomer": "O=S(=O)(c1cccc(/C=N/O)c1)[C@@H]1COC[C@@H]2CCCCC[C@@H]2C1", "enthalpy_above_the_lowest_of_these_ev": 0.000}
{"isomer": "O=S(=O)(c1cccc(/C=N/O)c1)[C@@H]1COC[C@H]2CCCCC[C@@H]2C1", "enthalpy_above_the_lowest_of_these_ev": 0.008}
{"isomer": "O=S(=O)(c1cccc(/C=N/O)c1)[C@@H]1COC[C@H]2CCCCC[C@H]2C1", "enthalpy_above_the_lowest_of_these_ev": 0.065}
{"isomer": "O=S(=O)(c1cccc(/C=N\\O)c1)[C@@H]1COC[C@@H]2CCCCC[C@H]2C1", "enthalpy_above_the_lowest_of_these_ev": 0.119}

C11H20N2O3:

{"isomer": "CC(=O)N[C@@H]1C[C@H](CN)CC[C@H]1OC(C)=O", "enthalpy_above_the_lowest_of_these_ev": 0.000}
{"isomer": "CC(=O)N[C@@H]1C[C@H](CN)CC[C@@H]1OC(C)=O", "enthalpy_above_the_lowest_of_these_ev": 0.074}
{"isomer": "CC(=O)N[C@@H]1C[C@@H](CN)CC[C@@H]1OC(C)=O", "enthalpy_above_the_lowest_of_these_ev": 0.126}
{"isomer": "CC(=O)N[C@@H]1C[C@@H](CN)CC[C@H]1OC(C)=O", "enthalpy_above_the_lowest_of_these_ev": 0.131}